Computed heats of reaction (isolated molecules, 298.15 K, from a machine-learned potential, ±3 kJ/mol)

reaction	ΔH (kJ/mol)	Gibbs energy of reaction (kJ/mol)
CS(=O)(=O)c1ccc(CN)nn1 + ClCl ⇌ CS(=O)(=O)c1ccc(C(N)Cl)nn1 + Cl	-138	-133
CS(=O)(=O)c1ccc(CN)nn1 + ClCl ⇌ CS(=O)(=O)c1nnc(CN)cc1Cl + Cl	-104	-101